## Geometry, computed (isolated molecules, Å, at the energy minimum)

### CC[C@@H]1C(=O)NC(=O)[C@H]1OC, C7H11NO3

22
CC[C@@H]1C(=O)NC(=O)[C@H]1OC C7H11NO3
C 2.083 0.375 -0.641
H -2.341 -1.123 -1.966
H -0.323 1.077 3.314
H 0.628 1.891 1.161
H 1.165 -1.059 0.604
C 0.276 -0.048 -2.045
H -2.887 -0.354 -0.454
C -2.345 -1.203 -0.881
H -1.224 0.372 1.973
H -0.903 0.802 -0.480
C 0.951 -0.035 0.283
O -0.315 -0.256 -3.074
H 1.803 0.901 1.998
O 3.200 0.703 -0.336
H 2.199 0.449 -2.746
H -2.827 -2.127 -0.578
O -1.023 -1.253 -0.361
C -0.249 0.407 2.460
N 1.610 0.297 -1.943
H -0.034 -0.595 2.830
C 0.835 0.872 1.499
C -0.281 -0.094 -0.617

Rotational constants (GHz): 1.293, 1.104, 0.633

### N#Cc1ccc([C@@H](N)C(=O)NC[C@@H]2CO2)cc1, C12H13N3O2

30
N#Cc1ccc([C@@H](N)C(=O)NC[C@@H]2CO2)cc1 C12H13N3O2
H 1.485 2.801 -0.350
C -0.062 2.683 -4.673
H -1.937 1.183 -3.530
H 1.638 3.406 -2.748
N -0.002 2.963 -5.795
H 0.688 -5.034 3.346
H -0.833 -1.154 1.002
C -1.194 1.538 -2.830
C -0.372 1.300 0.883
C -1.276 1.205 -1.485
C 0.558 -4.472 2.431
C -0.144 2.335 -3.284
H 0.904 -2.861 0.365
H 0.773 -2.523 3.419
N -1.707 0.856 1.270
H 0.814 -4.988 1.514
C 0.616 -3.014 2.465
C 0.824 2.794 -2.388
C -0.322 1.671 -0.583
H -1.761 0.760 2.275
H -2.394 1.548 1.001
C 0.666 0.195 1.115
N 0.164 -1.057 1.110
H -0.006 2.153 1.460
C 1.000 -2.228 1.249
C 0.731 2.462 -1.046
O -0.641 -3.693 2.367
H 2.028 -1.878 1.323
O 1.845 0.471 1.252
H -2.083 0.576 -1.137

Rotational constants (GHz): 1.032, 0.191, 0.185

### N#Cc1ccc([C@@H](N)C(=O)NC[C@H]2CO2)cc1, C12H13N3O2

30
N#Cc1ccc([C@@H](N)C(=O)NC[C@H]2CO2)cc1 C12H13N3O2
H 1.024 1.973 1.913
H 2.266 1.689 0.904
H 2.525 -3.754 -0.995
H -4.178 2.757 2.621
C -0.533 -0.137 0.989
H -3.763 3.173 0.880
H 1.529 -2.507 0.899
C 1.819 -1.986 -0.003
H -3.296 0.420 2.266
H 1.795 1.124 -1.348
C -3.978 2.409 1.617
H -0.740 1.685 0.157
O -4.842 1.363 1.160
H 2.792 -0.117 -3.240
C 1.618 -0.608 -0.093
C 3.298 -2.727 -3.333
N 1.272 1.547 1.029
C -2.667 0.720 0.179
O -1.013 -1.186 1.384
H -2.956 1.385 -0.633
C 1.965 0.060 -1.265
C 0.977 0.118 1.069
N 3.764 -3.302 -4.224
C -3.472 1.056 1.405
H 1.298 -0.370 1.993
H -2.871 -0.307 -0.119
C 2.368 -2.688 -1.064
C 2.723 -2.009 -2.232
N -1.244 0.852 0.414
C 2.519 -0.634 -2.332

Rotational constants (GHz): 1.152, 0.185, 0.180

### CC(C)(C)c1cccc(/C=C\CF)c1, C13H17F

31
CC(C)(C)c1cccc(/C=C\CF)c1 C13H17F
H -1.508 -1.172 -3.088
C -1.278 -0.117 -2.936
C 1.184 -0.960 1.303
C 1.124 1.806 2.657
H -0.447 0.406 1.138
C 1.411 0.509 3.334
C -1.182 0.230 -1.453
C -0.914 1.734 -1.325
C -0.068 -0.541 -0.752
C 1.459 -0.683 2.720
C 1.713 -2.184 -0.705
H 0.567 -1.709 -2.443
C 1.942 -1.930 0.637
H -0.898 2.052 -0.283
C 0.722 -1.490 -1.398
H 1.622 0.548 4.394
H 2.713 -2.468 1.171
H -2.078 0.467 -3.391
H 0.043 1.995 -1.777
H -1.698 2.297 -1.835
C 0.175 -0.298 0.603
F -0.243 2.112 2.722
H -3.327 0.451 -1.277
C -2.523 -0.101 -0.789
H 1.395 1.774 1.603
H -2.522 0.167 0.266
H -2.740 -1.167 -0.869
H -0.353 0.114 -3.464
H 1.646 2.626 3.144
H 1.754 -1.542 3.314
H 2.307 -2.925 -1.222

Rotational constants (GHz): 0.910, 0.523, 0.368